Calculated heats of reaction (isolated molecules, 298.15 K, ±3 kJ/mol)

| reaction | type | heat of reaction (kJ/mol) | Gibbs energy of reaction (kJ/mol) |
| --- | --- | --- | --- |
| CC(C)(C)C1NC1Cl -> CC(C)(C)C1=CN1 + hydrogen chloride (Cl) | loss of hydrogen chloride | 210.8 | 161.1 |
| CC(C)(C)C1NC1Cl + methane (C) -> isobutane (CC(C)C) + CC1NC1Cl | exchange of groups with methane | 22.1 | 14.2 |
| CC(C)(C)C1NC1Cl + chlorine (ClCl) -> CC(C)(C)C1NC1(Cl)Cl + hydrogen chloride (Cl) | chlorination of a saturated carbon | -101.3 | -97.9 |
| CC(C)(C)C1NC1Cl + methane (C) -> ethane (CC) + CC(C)C1NC1Cl | exchange of groups with methane | 20.4 | 14.2 |
| CC(C)(C)C1NC1Cl + water (O) -> CC(C)(C)C1NC1O + hydrogen chloride (Cl) | exchange of chlorine for hydroxyl | 11.4 | 14.0 |
| CC(C)(C)C1NC1Cl + chlorine (ClCl) -> CC(C)(C)C1(Cl)NC1Cl + hydrogen chloride (Cl) | chlorination of a saturated carbon | -117.2 | -112.7 |
| CSCN(C)C(=O)CS(C)(=O)=O + water (O) -> CNCSC + CS(=O)(=O)CC(=O)O | hydrolysis of the C(=O)-N bond | 42.4 | 31.6 |
| CSCN(C)C(=O)CS(C)(=O)=O + hydrogen peroxide (OO) -> CN(CS(C)=O)C(=O)CS(C)(=O)=O + water (O) | oxidation of the sulfur atom with hydrogen peroxide | -209.0 | -201.8 |
| CSCN(C)C(=O)CS(C)(=O)=O + methane (C) -> dimethyl sulfone (CS(C)(=O)=O) + CSCN(C)C(C)=O | exchange of groups with methane | 13.6 | 0.6 |
| CSCN(C)C(=O)CS(C)(=O)=O + methane (C) -> CCS(C)(=O)=O + CSCN(C)C=O | exchange of groups with methane | 26.3 | 12.7 |
| CSCN(C)C(=O)CS(C)(=O)=O + chlorine (ClCl) -> CSCN(C)C(=O)CS(=O)(=O)CCl + hydrogen chloride (Cl) | chlorination of a saturated carbon | -95.0 | -91.5 |
| CSCN(C)C(=O)CS(C)(=O)=O + chlorine (ClCl) -> CN(CSCCl)C(=O)CS(C)(=O)=O + hydrogen chloride (Cl) | chlorination of a saturated carbon | -113.5 | -108.9 |
| C#Cc1cc(SC)ccn1 + chlorine (ClCl) -> C#Cc1cc(SC)cc(Cl)n1 + hydrogen chloride (Cl) | chlorination of the aromatic ring | -127.5 | -125.1 |
| C#Cc1cc(SC)ccn1 + chlorine (ClCl) -> C#Cc1cc(SCCl)ccn1 + hydrogen chloride (Cl) | chlorination of a saturated carbon | -100.7 | -98.3 |
| C#Cc1cc(SC)ccn1 + hydrogen ([H][H]) -> C=Cc1cc(SC)ccn1 | hydrogenation of the C#C bond to C=C | -184.6 | -146.8 |
| C#Cc1cc(SC)ccn1 + chlorine (ClCl) -> C#Cc1cc(SC)c(Cl)cn1 + hydrogen chloride (Cl) | chlorination of the aromatic ring | -106.3 | -105.0 |
| C#Cc1cc(SC)ccn1 + methane (C) -> acetylene (C#C) + CSc1ccnc(C)c1 | exchange of groups with methane | 19.7 | 16.9 |
| C#Cc1cc(SC)ccn1 + nitric acid (O[N+](=O)[O-]) -> C#Cc1cc(SC)cc([N+](=O)[O-])n1 + water (O) | nitration of the aromatic ring with nitric acid | -117.9 | -112.0 |
| C#Cc1cc(SC)ccn1 + hydrogen peroxide (OO) -> C#Cc1cc(S(C)=O)ccn1 + water (O) | oxidation of the sulfur atom with hydrogen peroxide | -201.9 | -196.0 |
| C#Cc1cc(SC)ccn1 + nitric acid (O[N+](=O)[O-]) -> C#Cc1cc(SC)c([N+](=O)[O-])cn1 + water (O) | nitration of the aromatic ring with nitric acid | -88.7 | -83.7 |
| CC(C)C1CCC(F)C(C(F)(F)F)C1 + methane (C) -> ethane (CC) + CCC1CCC(F)C(C(F)(F)F)C1 | exchange of groups with methane | 12.7 | 7.7 |
| CC(C)C1CCC(F)C(C(F)(F)F)C1 + chlorine (ClCl) -> CC(C)(Cl)C1CCC(F)C(C(F)(F)F)C1 + hydrogen chloride (Cl) | chlorination of a saturated carbon | -138.1 | -132.8 |
| CC(C)C1CCC(F)C(C(F)(F)F)C1 + methane (C) -> CC1CCC(F)C(C(F)(F)F)C1 + propane (CCC) | exchange of groups with methane | 10.7 | 2.8 |
| CC(C)C1CCC(F)C(C(F)(F)F)C1 + chlorine (ClCl) -> CC(C)C1CCC(F)C(Cl)(C(F)(F)F)C1 + hydrogen chloride (Cl) | chlorination of a saturated carbon | -109.6 | -104.6 |